**Deprotonation enthalpies (computed, isolated molecules, 298.15 K, ±0.5 kcal/mol)**

COc1ncccc1O:

ion formed	atom	deprotonation enthalpy (kcal/mol)
COc1ncccc1[O-]	O	348.5

COc1ncccc1S:

ion formed	atom	deprotonation enthalpy (kcal/mol)
COc1ncccc1[S-]	S	339.8

CS(=O)(=O)c1cccnc1C(=O)O:

ion formed	atom	deprotonation enthalpy (kcal/mol)
CS(=O)(=O)c1cccnc1C(=O)[O-]	O	330.5
[CH2-]S(=O)(=O)c1cccnc1C(=O)O	C	356.9

CS(=O)(=O)c1cccnc1C=O:

ion formed	atom	deprotonation enthalpy (kcal/mol)
[CH2-]S(=O)(=O)c1cccnc1C=O	C	354.5

CS(=O)(=O)c1cccnc1F:

ion formed	atom	deprotonation enthalpy (kcal/mol)
[CH2-]S(=O)(=O)c1cccnc1F	C	356.5